Computed tautomeric equilibria (isolated molecules, 298.15 K, machine-learned potential, ±2 kJ/mol):

tautomer A	tautomer B	ΔH (A to B) (kJ/mol)	ΔG (A to B) (kJ/mol)	B at equilibrium (%)
CP(C)N=c1ccc2ccccc2[nH]1	CP(C)Nc1ccc2ccccc2n1	-36.1	-35.4	>99
CC(C)(C)C1=CCC(=S)S1	CC(C)(C)c1ccc(S)s1	-34.5	-35.4	>99